Reaction enthalpies from bond strengths (calculated, gas phase, 298.15 K, bond dissociation enthalpies in kJ/mol, ±1.9 kJ/mol)

Clc1ncn[nH]1 + CCl -> C + Clc1n[nH]c(Cl)n1
Broken: H-C in Clc1ncn[nH]1 498.5, C-Cl in CCl 349.7
Formed: H-C in C 438.0, C-Cl in Clc1n[nH]c(Cl)n1 418.7
ΔH = 848.2 - 856.7 = -8.5 kJ/mol

Clc1ncncn1 + N -> NCl + c1ncncn1
Broken: Cl-C in Clc1ncncn1 387.9, N-H in N 448.6
Formed: Cl-N in NCl 256.4, C-H in c1ncncn1 452.5
ΔH = 836.5 - 708.9 = 127.6 kJ/mol